## Computed geometry (gas phase, Å, at the energy minimum)

20
C7H9F3O
C 1.9296 0.8842 -0.9657
H 0.3537 2.1526 -1.6537
H 1.9708 2.6113 -2.2332
H -0.7917 -1.8316 2.8087
C 1.4075 2.2086 -1.3927
C -0.6886 -1.9968 1.7474
C -1.0106 -1.0541 0.8660
F 1.5391 3.1242 -0.3458
C -1.4990 0.2985 1.2946
H -0.8296 1.1076 1.0044
O -0.1417 -0.2091 -1.2280
C 1.1727 -0.2087 -0.8746
C -0.9046 -1.2492 -0.6170
H -0.4606 -2.2231 -0.8366
F -2.7114 0.5396 0.7175
F -1.6741 0.3561 2.6357
H -0.3241 -2.9583 1.4142
H -1.8835 -1.1902 -1.0861
H 1.5702 -1.1620 -0.5441
H 2.9759 0.8005 -0.7111
SMILES: C=C(CO/C=C\CF)C(F)F